# Bonds broken and formed, calculated (gas phase, 298.15 K, bond dissociation enthalpies in kJ/mol, machine-learned potential, ±1.8 kJ/mol)

CC(O)=CS + hydrogen bromide (Br) → OC(=CS)CBr + hydrogen ([H][H])
Broken: C-H in CC(O)=CS 373.1, Br-H in hydrogen bromide (Br) 364.7
Formed: C-Br in OC(=CS)CBr 232.2, H-H in hydrogen ([H][H]) 435.4
ΔH = 737.8 - 667.6 = 70.2 kJ/mol

CC=C(C)Br + hydrogen peroxide (OO) → methanol (CO) + CC=C(O)Br
Broken: C-C in CC=C(C)Br 423.6, O-O in hydrogen peroxide (OO) 209.5
Formed: C-O in methanol (CO) 384.1, C-O in CC=C(O)Br 446.0
ΔH = 633.1 - 830.1 = -197.0 kJ/mol